Reaction enthalpies from bond strengths (calculated, gas phase, 298.15 K, bond dissociation enthalpies in kcal/mol, ±0.5 kcal/mol):

CC(=O)CCOCOCc1ccco1 + C → CC(C)=O + CCOCOCc1ccco1; broken C-C in CC(=O)CCOCOCc1ccco1 84.6, C-H in C 104.7; formed C-C in CC(C)=O 84.2, C-H in CCOCOCc1ccco1 102.2; ΔH 189.3 - 186.4 = 2.9 kcal/mol

Cc1ccc(CCCC(F)(F)F)cc1 + OO → Cc1ccc(CCO)cc1 + OCC(F)(F)F; broken C-C in Cc1ccc(CCCC(F)(F)F)cc1 93.9, O-O in OO 50.1; formed C-O in Cc1ccc(CCO)cc1 95.8, C-O in OCC(F)(F)F 95.1; ΔH 144.0 - 190.9 = -46.9 kcal/mol

COC(=O)C(C)C#N + Cl → COC(=O)C(C#N)CCl + [H][H]; broken C-H in COC(=O)C(C)C#N 103.6, Cl-H in Cl 103.0; formed C-Cl in COC(=O)C(C#N)CCl 84.1, H-H in [H][H] 104.1; ΔH 206.6 - 188.2 = 18.4 kcal/mol

C#CCNC(=O)OC + O → C#CCNC(=O)O + CO; broken C-O in C#CCNC(=O)OC 99.3, O-H in O 118.6; formed C-O in C#CCNC(=O)O 109.1, O-H in CO 104.7; ΔH 217.9 - 213.8 = 4.1 kcal/mol